Calculated acidities (gas phase, 298.15 K, from a machine-learned potential, ±1.8 kJ/mol):

CC(CCC#N)[N+](=O)[O-]:

ion formed: atom | deprotonation enthalpy (kJ/mol)
C[C-](CCC#N)[N+](=O)[O-]: C | 1443
CC(C[CH-]C#N)[N+](=O)[O-]: C | 1505

CCCC(C)(C)O:

CCCC(C)(C)[O-]: O | 1564

CSSCC(N)=O:

CSS[CH-]C(N)=O: C | 1465
CSSCC([NH-])=O: N | 1473

CP(C)NC(=O)O:

CP(C)NC(=O)[O-]: O | 1422
CP(C)[N-]C(=O)O: N | 1466

OCCc1cn[nH]n1:

OCCc1cn[n-]n1: N | 1413
[O-]CCc1cn[nH]n1: O | 1547